Calculated conformers of C#Cc1nccc(-c2cccs2)n1 (isolated molecules, atoms numbered as in the SMILES, hydrogens last, machine-learned potential, ±0.004 eV)

conformer  shape             relative energy (eV)
1          C6-C7-C8-C9 0°    0.000
2          C6-C7-C8-C9 180°  0.018